Calculated geometry (gas phase, Å, at the energy minimum):

50
C17H27N3O3
C -1.346 1.503 -0.829
C 3.001 -0.888 -1.946
H 0.720 1.484 1.115
H 4.002 0.991 -2.285
N -0.132 -0.048 5.028
H 2.857 -1.601 -1.129
C -0.599 0.321 3.769
H -1.155 -1.880 2.289
H 2.176 -2.730 -3.857
C -1.273 0.967 1.651
H -0.804 2.351 -0.406
H -1.665 -0.446 0.089
C 1.622 -0.467 -2.440
C 2.985 1.066 -0.397
C 1.209 -2.233 -3.960
H -0.299 1.491 -2.703
H 3.549 -1.402 -2.736
H 2.852 0.427 0.481
O -3.274 0.778 0.483
H -1.513 2.017 1.858
H 1.740 2.146 -1.595
C -1.801 0.145 2.881
N 1.653 1.453 -0.858
C -1.875 0.609 0.308
C -3.220 -1.903 2.642
H -3.796 0.387 -1.494
H -2.217 1.924 -1.332
H 0.453 -2.982 -4.177
C 3.790 0.317 -1.450
C 0.452 0.655 3.004
H -5.072 0.253 -0.269
C 0.874 0.318 -1.362
H -1.011 -0.054 -2.281
C -2.032 -1.306 2.572
H 4.751 0.002 -1.039
N 0.208 0.791 1.654
H 1.890 0.036 5.704
C -4.022 0.062 -0.473
H -3.825 -1.011 -0.393
H 1.733 0.177 -3.328
H -4.106 -1.349 2.925
O 1.601 0.560 3.701
H -2.724 0.596 3.240
O 0.815 -1.582 -2.774
C -0.477 0.802 -1.869
H -3.335 -2.956 2.426
H 3.509 1.964 -0.069
H 0.726 -0.359 -0.514
C 1.142 0.133 4.940
H 1.263 -1.527 -4.795

Structure: C=C[C@H]1c2ncoc2N[C@H]1[C@H](CC[C@@H]1NCCC[C@H]1OC)OC